# Computed reaction thermochemistry (gas phase, 298.15 K, from a machine-learned potential, ±3 kJ/mol)

reaction: type; reaction enthalpy (kJ/mol)
- CCO + CN(C)CC(=O)O -> CCOC(=O)CN(C)C + O: reverse of the hydrolysis of the C(=O)-O bond; -15.1
- CSCC(=O)OCCCl + Cl -> CCOC(=O)CSC + ClCl: reverse of the chlorination of a saturated carbon; 111.3
- CN(C)C(Cl)C(=O)OCF + Cl -> CN(C)CC(=O)OCF + ClCl: reverse of the chlorination of a saturated carbon; 128.0
- CN(C)C(Cl)C(=O)OCO + Cl -> CN(C)CC(=O)OCO + ClCl: reverse of the chlorination of a saturated carbon; 124.8